## Bonds broken and formed (computed, isolated molecules, 298.15 K, bond dissociation enthalpies in kJ/mol, machine-learned potential, ±2 kJ/mol)

N#CC1CCCCC1CN + chloromethane, CCl → methane, C + N#CC1(Cl)CCCCC1CN; broken H-C in N#CC1CCCCC1CN 381.7, C-Cl in chloromethane, CCl 349.7; formed H-C in methane, C 438.0, C-Cl in N#CC1(Cl)CCCCC1CN 302.2; ΔH 731.4 - 740.2 = -8.8 kJ/mol